**Conformers (computed, isolated molecules, atoms numbered as in the SMILES, hydrogens last, ±0.1 kcal/mol)**

C=CO[C@@H](/C=C/C#N)CCO:

{"conformer": "1", "shape": "C1-C2-O3-C4 -6°; C2-O3-C4-C5 82°; O3-C4-C5-C6 6°; O3-C4-C9-C10 68°; C4-C9-C10-O11 64°", "delta_e_kcal_per_mol": 0.00}
{"conformer": "2", "shape": "C1-C2-O3-C4 -7°; C2-O3-C4-C5 82°; O3-C4-C5-C6 6°; O3-C4-C9-C10 -56°; C4-C9-C10-O11 76°", "delta_e_kcal_per_mol": 0.87}
{"conformer": "3", "shape": "C1-C2-O3-C4 -171°; C2-O3-C4-C5 77°; O3-C4-C5-C6 9°; O3-C4-C9-C10 58°; C4-C9-C10-O11 -77°", "delta_e_kcal_per_mol": 1.12}
{"conformer": "4", "shape": "C1-C2-O3-C4 0°; C2-O3-C4-C5 159°; O3-C4-C5-C6 -2°; O3-C4-C9-C10 154°; C4-C9-C10-O11 62°", "delta_e_kcal_per_mol": 1.53}
{"conformer": "5", "shape": "C1-C2-O3-C4 -7°; C2-O3-C4-C5 82°; O3-C4-C5-C6 6°; O3-C4-C9-C10 63°; C4-C9-C10-O11 175°", "delta_e_kcal_per_mol": 1.59}

C#CC[C@@H](O)[C@@H](O)[Si](C)(C)C:

{"conformer": "1", "shape": "C2-C3-C4-O5 52°; C3-C4-O5-H16 -46°; C3-C4-C6-O7 -63°; C4-C6-O7-H18 -51°; C4-C6-Si8-C9 163°", "delta_e_kcal_per_mol": 0.00}
{"conformer": "2", "shape": "C2-C3-C4-O5 -68°; C3-C4-O5-H16 93°; C3-C4-C6-O7 -77°; C4-C6-O7-H18 67°; C4-C6-Si8-C9 162°; hydrogen bond O5-H···O7 2.15 Å", "delta_e_kcal_per_mol": 1.22}
{"conformer": "3", "shape": "C2-C3-C4-O5 58°; C3-C4-O5-H16 -51°; C3-C4-C6-O7 62°; C4-C6-O7-H18 172°; C4-C6-Si8-C9 -158°", "delta_e_kcal_per_mol": 1.35}
{"conformer": "4", "shape": "C2-C3-C4-O5 -179°; C3-C4-O5-H16 170°; C3-C4-C6-O7 179°; C4-C6-O7-H18 -74°; C4-C6-Si8-C9 55°", "delta_e_kcal_per_mol": 1.78}
{"conformer": "5", "shape": "C2-C3-C4-O5 -68°; C3-C4-O5-H16 60°; C3-C4-C6-O7 47°; C4-C6-O7-H18 -80°; C4-C6-Si8-C9 62°", "delta_e_kcal_per_mol": 2.25}

C#CC[C@@H](O)[C@H](O)[Si](C)(C)C:

{"conformer": "1", "shape": "C2-C3-C4-O5 54°; C3-C4-O5-H16 -47°; C3-C4-C6-O7 -56°; C4-C6-O7-H18 -60°; C4-C6-Si8-C9 -160°", "delta_e_kcal_per_mol": 0.00}
{"conformer": "2", "shape": "C2-C3-C4-O5 -71°; C3-C4-O5-H16 94°; C3-C4-C6-O7 -79°; C4-C6-O7-H18 67°; C4-C6-Si8-C9 69°; hydrogen bond O5-H···O7 2.12 Å", "delta_e_kcal_per_mol": 0.61}
{"conformer": "3", "shape": "C2-C3-C4-O5 56°; C3-C4-O5-H16 -59°; C3-C4-C6-O7 -177°; C4-C6-O7-H18 45°; C4-C6-Si8-C9 158°; hydrogen bond O7-H···O5 2.16 Å", "delta_e_kcal_per_mol": 0.66}
{"conformer": "4", "shape": "C2-C3-C4-O5 178°; C3-C4-O5-H16 80°; C3-C4-C6-O7 -62°; C4-C6-O7-H18 84°; C4-C6-Si8-C9 -45°", "delta_e_kcal_per_mol": 0.76}
{"conformer": "5", "shape": "C2-C3-C4-O5 173°; C3-C4-O5-H16 -52°; C3-C4-C6-O7 -56°; C4-C6-O7-H18 -61°; C4-C6-Si8-C9 -159°", "delta_e_kcal_per_mol": 1.85}

N[C@@H](O)C[C@@H]1CO1:

{"conformer": "1", "shape": "H8-N1-C2-O3 59°; N1-C2-O3-H11 159°; N1-C2-C4-C5 170°; C2-C4-C5-C6 133°; hydrogen bond O3-H···O7 2.01 Å", "delta_e_kcal_per_mol": 0.00}
{"conformer": "2", "shape": "H8-N1-C2-O3 -88°; N1-C2-O3-H11 -33°; N1-C2-C4-C5 -59°; C2-C4-C5-C6 145°; hydrogen bond N1-H···O7 2.24 Å", "delta_e_kcal_per_mol": 0.95}
{"conformer": "3", "shape": "H8-N1-C2-O3 70°; N1-C2-O3-H11 -64°; N1-C2-C4-C5 66°; C2-C4-C5-C6 144°", "delta_e_kcal_per_mol": 1.41}
{"conformer": "4", "shape": "H8-N1-C2-O3 62°; N1-C2-O3-H11 -175°; N1-C2-C4-C5 67°; C2-C4-C5-C6 146°", "delta_e_kcal_per_mol": 1.60}
{"conformer": "5", "shape": "H8-N1-C2-O3 172°; N1-C2-O3-H11 74°; N1-C2-C4-C5 -66°; C2-C4-C5-C6 40°; hydrogen bond O3-H···O7 1.92 Å", "delta_e_kcal_per_mol": 2.33}

N[C@@H](O)C[C@H]1CO1:

{"conformer": "1", "shape": "H8-N1-C2-O3 59°; N1-C2-O3-H11 80°; N1-C2-C4-C5 -52°; C2-C4-C5-C6 -127°; hydrogen bond O3-H···O7 2.08 Å", "delta_e_kcal_per_mol": 0.00}
{"conformer": "2", "shape": "H8-N1-C2-O3 -160°; N1-C2-O3-H11 36°; N1-C2-C4-C5 73°; C2-C4-C5-C6 -142°; hydrogen bond N1-H···O7 2.19 Å", "delta_e_kcal_per_mol": 0.52}
{"conformer": "3", "shape": "H8-N1-C2-O3 67°; N1-C2-O3-H11 -68°; N1-C2-C4-C5 176°; C2-C4-C5-C6 -142°", "delta_e_kcal_per_mol": 1.14}
{"conformer": "4", "shape": "H8-N1-C2-O3 -77°; N1-C2-O3-H11 -39°; N1-C2-C4-C5 66°; C2-C4-C5-C6 -144°", "delta_e_kcal_per_mol": 1.34}
{"conformer": "5", "shape": "H8-N1-C2-O3 57°; N1-C2-O3-H11 -159°; N1-C2-C4-C5 -175°; C2-C4-C5-C6 -134°", "delta_e_kcal_per_mol": 1.49}

CCCOC(=O)OCCCO:

{"conformer": "1", "shape": "C1-C2-C3-O4 177°; C2-C3-O4-C5 83°; C3-O4-C5-O6 2°; O4-C5-O7-C8 179°; C5-O7-C8-C9 96°; hydrogen bond O11-H···O6 1.99 Å", "delta_e_kcal_per_mol": 0.00}
{"conformer": "2", "shape": "C1-C2-C3-O4 60°; C2-C3-O4-C5 83°; C3-O4-C5-O6 2°; O4-C5-O7-C8 179°; C5-O7-C8-C9 -82°", "delta_e_kcal_per_mol": 2.83}
{"conformer": "3", "shape": "C1-C2-C3-O4 -64°; C2-C3-O4-C5 104°; C3-O4-C5-O6 2°; O4-C5-O7-C8 180°; C5-O7-C8-C9 179°", "delta_e_kcal_per_mol": 2.86}
{"conformer": "4", "shape": "C1-C2-C3-O4 -179°; C2-C3-O4-C5 179°; C3-O4-C5-O6 2°; O4-C5-O7-C8 -179°; C5-O7-C8-C9 82°", "delta_e_kcal_per_mol": 2.94}
{"conformer": "5", "shape": "C1-C2-C3-O4 -64°; C2-C3-O4-C5 104°; C3-O4-C5-O6 3°; O4-C5-O7-C8 -178°; C5-O7-C8-C9 180°", "delta_e_kcal_per_mol": 3.36}